# Bonds broken and formed (computed, isolated molecules, 298.15 K, bond dissociation enthalpies in kJ/mol, ±1.9 kJ/mol)

O=C(C=C[N+](=O)[O-])CO + Cl -> O=C(C=CCl)CO + O=[NH+][O-]; broken C-N in O=C(C=C[N+](=O)[O-])CO 282.1, Cl-H in Cl 431.1; formed C-Cl in O=C(C=CCl)CO 395.0, N-H in O=[NH+][O-] 294.5; ΔH 713.2 - 689.5 = 23.7 kJ/mol

CC(=O)CC=O + ClCl -> CC(=O)CC(=O)Cl + Cl; broken C-H in CC(=O)CC=O 372.3, Cl-Cl in ClCl 242.0; formed C-Cl in CC(=O)CC(=O)Cl 347.3, H-Cl in Cl 431.1; ΔH 614.3 - 778.4 = -164.1 kJ/mol

COCCC(=O)Cl + N -> NCCC(=O)Cl + CO; broken C-O in COCCC(=O)Cl 357.7, N-H in N 448.6; formed C-N in NCCC(=O)Cl 363.7, O-H in CO 438.1; ΔH 806.3 - 801.8 = 4.5 kJ/mol